## Spiral cut from silver chloride, Ag18Cl18, computed

Root-mean-square spreads of the atoms along three axes (Å): as cut 4.7 × 4.5 × 3.8, relaxed 3.9 × 2.1 × 2.0

Energy released: 25.9 eV, ±2%

As cut (Å):
Cl -8.13 0.04 5.40
Cl -5.40 -2.71 5.41
Ag -5.36 0.01 5.42
Cl -5.38 2.67 5.40
Cl -5.39 5.38 2.67
Ag -5.36 8.11 2.72
Cl -2.66 -5.44 5.37
Ag -2.68 -5.39 8.12
Ag -2.71 5.40 2.69
Cl -2.72 8.07 2.70
Ag -2.71 8.10 10.75
Cl -2.68 8.07 13.52
Ag -0.03 -5.39 5.38
Cl 0.00 -5.40 8.12
Ag -0.02 8.08 2.69
Cl 0.02 8.12 10.79
Ag 2.71 -5.37 8.09
Ag 2.71 5.38 2.70
Cl 2.67 5.36 10.79
Cl 2.70 8.08 2.67
Ag 2.71 8.07 10.82
Cl 5.40 -5.38 8.09
Ag 5.44 -2.71 8.10
Ag 5.43 -0.00 0.01
Cl 5.39 -0.01 8.13
Ag 5.39 -0.02 10.80
Cl 5.37 2.71 -0.01
Ag 5.42 2.69 2.70
Ag 5.41 2.70 8.12
Cl 5.39 2.72 10.83
Ag 5.39 5.38 0.02
Cl 5.42 5.36 2.69
Cl 5.45 5.44 8.09
Ag 5.39 5.44 10.83
Cl 8.08 0.02 0.01
Ag 8.08 2.69 -0.01

Relaxed (Å):
Cl (-2.71, 0.13, 4.45); Cl (-3.41, -3.24, 6.98); Ag (-1.14, -2.82, 7.53); Cl (0.58, -0.85, 7.73); Cl (-1.51, 2.54, 7.59); Ag (-1.08, 3.66, 5.42); Cl (-1.31, -3.88, 3.19); Ag (-2.63, -2.40, 4.73); Ag (-1.10, -0.29, 6.09); Cl (1.56, 4.55, 6.17); Ag (0.07, 7.07, 5.41); Cl (-1.44, 5.64, 4.02); Ag (-0.17, -4.24, 5.18); Cl (0.94, -4.47, 7.27); Ag (0.74, 5.33, 2.90); Cl (1.26, 8.40, 7.09); Ag (2.40, -2.66, 6.60); Ag (3.37, 7.04, 5.62); Cl (1.50, 4.99, 10.34); Cl (2.09, 7.59, 3.57); Ag (1.45, 6.68, 8.66); Cl (4.09, -1.20, 5.71); Ag (2.38, 0.14, 4.81); Ag (4.03, 1.65, 6.78); Cl (0.74, 1.71, 4.18); Ag (0.96, 1.71, 6.89); Cl (2.60, 4.29, 1.68); Ag (5.46, 4.82, 5.12); Ag (3.31, 4.26, 8.39); Cl (2.78, 1.79, 8.79); Ag (4.14, 5.89, 2.70); Cl (6.04, 6.81, 3.80); Cl (4.78, 5.98, 7.40); Ag (0.02, 3.79, 8.89); Cl (5.12, 2.39, 4.76); Ag (2.82, 3.47, 4.14)